**Computed heats of reaction (isolated molecules, 298.15 K, machine-learned potential, ±0.7 kcal/mol)**

{"reaction": "O=[N+]([O-])C1CCCC(S)O1 + ClCl ⇌ O=[N+]([O-])C1CC(Cl)CC(S)O1 + Cl", "type": "chlorination of a saturated carbon", "heat_of_reaction_kcal_per_mol": -31.2, "delta_g_kcal_per_mol": -30.6}
{"reaction": "O=[N+]([O-])C1CCCC(S)O1 + 3 [H][H] ⇌ NC1CCCC(S)O1 + 2 O", "type": "reduction of the nitro group with hydrogen", "heat_of_reaction_kcal_per_mol": -111.6, "delta_g_kcal_per_mol": -108.1}
{"reaction": "O=[N+]([O-])C1CCCC(c2ccccc2)O1 + 3 [H][H] ⇌ NC1CCCC(c2ccccc2)O1 + 2 O", "type": "reduction of the nitro group with hydrogen", "heat_of_reaction_kcal_per_mol": -109.1, "delta_g_kcal_per_mol": -105.9}
{"reaction": "O=[N+]([O-])C1CCCC(c2ccccc2)O1 + O[N+](=O)[O-] ⇌ O=[N+]([O-])c1ccccc1C1CCCC([N+](=O)[O-])O1 + O", "type": "nitration of the aromatic ring with nitric acid", "heat_of_reaction_kcal_per_mol": -26.4, "delta_g_kcal_per_mol": -24.6}